**Computed bond dissociation enthalpies of CS(=O)(=O)COC(=O)O (gas phase, 298.15 K, from a machine-learned potential, ±2 kJ/mol)**

bond	radicals formed	bond dissociation enthalpy (kJ/mol)
C-O	CS(=O)(=O)CO[C]=O + hydroxyl radical, [OH]	470
O-H	CS(=O)(=O)COC([O])=O + hydrogen atom, [H]	467
C-H	[CH2]S(=O)(=O)COC(=O)O + hydrogen atom, [H]	438
C-O	CS(=O)(=O)C[O] + O=[C]O	420
C-H	CS(=O)(=O)[CH]OC(=O)O + hydrogen atom, [H]	418
C-O	[CH2]S(C)(=O)=O + [O]C(=O)O	365
C-S	methyl radical, [CH3] + O=C(O)OC[S](=O)=O	303
C-S	C[S](=O)=O + [CH2]OC(=O)O	279